**Bond strengths, calculated (gas phase, 298.15 K, machine-learned potential, ±0.5 kcal/mol)**

N#CCCCCOP(=O)(O)O:

{"bond": "C-C", "radicals_formed": "[C]#N + [CH2]CCCOP(=O)(O)O", "bond_dissociation_enthalpy_kcal_per_mol": 124.1}
{"bond": "C-C", "radicals_formed": "[CH2]C#N + [CH2]CCOP(=O)(O)O", "bond_dissociation_enthalpy_kcal_per_mol": 86.5}
{"bond": "C-C", "radicals_formed": "[CH2]CC#N + [CH2]COP(=O)(O)O", "bond_dissociation_enthalpy_kcal_per_mol": 94.9}
{"bond": "C-C", "radicals_formed": "[CH2]CCC#N + [CH2]OP(=O)(O)O", "bond_dissociation_enthalpy_kcal_per_mol": 94.0}
{"bond": "C-O", "radicals_formed": "[CH2]CCCC#N + [O]P(=O)(O)O", "bond_dissociation_enthalpy_kcal_per_mol": 96.4}
{"bond": "O-P", "radicals_formed": "N#CCCCC[O] + O=[P](O)O", "bond_dissociation_enthalpy_kcal_per_mol": 115.8}
{"bond": "O-P", "radicals_formed": "N#CCCCCO[P](=O)O + [OH]", "bond_dissociation_enthalpy_kcal_per_mol": 124.8}
{"bond": "C-H", "radicals_formed": "N#C[CH]CCCOP(=O)(O)O + [H]", "bond_dissociation_enthalpy_kcal_per_mol": 93.3}
{"bond": "C-H", "radicals_formed": "N#CC[CH]CCOP(=O)(O)O + [H]", "bond_dissociation_enthalpy_kcal_per_mol": 98.0}
{"bond": "C-H", "radicals_formed": "N#CCC[CH]COP(=O)(O)O + [H]", "bond_dissociation_enthalpy_kcal_per_mol": 99.5}
{"bond": "C-H", "radicals_formed": "N#CCCC[CH]OP(=O)(O)O + [H]", "bond_dissociation_enthalpy_kcal_per_mol": 97.3}
{"bond": "O-H", "radicals_formed": "N#CCCCCOP([O])(=O)O + [H]", "bond_dissociation_enthalpy_kcal_per_mol": 116.4}

N#CCCCCOS(=O)(=O)O:

{"bond": "C-C", "radicals_formed": "[C]#N + [CH2]CCCOS(=O)(=O)O", "bond_dissociation_enthalpy_kcal_per_mol": 125.2}
{"bond": "C-C", "radicals_formed": "[CH2]C#N + [CH2]CCOS(=O)(=O)O", "bond_dissociation_enthalpy_kcal_per_mol": 87.4}
{"bond": "C-C", "radicals_formed": "[CH2]CC#N + [CH2]COS(=O)(=O)O", "bond_dissociation_enthalpy_kcal_per_mol": 95.8}
{"bond": "C-C", "radicals_formed": "[CH2]CCC#N + [CH2]OS(=O)(=O)O", "bond_dissociation_enthalpy_kcal_per_mol": 96.4}
{"bond": "C-O", "radicals_formed": "[CH2]CCCC#N + [O]S(=O)(=O)O", "bond_dissociation_enthalpy_kcal_per_mol": 94.6}
{"bond": "O-S", "radicals_formed": "N#CCCCC[O] + O=[S](=O)O", "bond_dissociation_enthalpy_kcal_per_mol": 88.6}
{"bond": "O-S", "radicals_formed": "N#CCCCCO[S](=O)=O + [OH]", "bond_dissociation_enthalpy_kcal_per_mol": 97.9}
{"bond": "C-H", "radicals_formed": "N#C[CH]CCCOS(=O)(=O)O + [H]", "bond_dissociation_enthalpy_kcal_per_mol": 93.4}
{"bond": "C-H", "radicals_formed": "N#CC[CH]CCOS(=O)(=O)O + [H]", "bond_dissociation_enthalpy_kcal_per_mol": 99.4}
{"bond": "C-H", "radicals_formed": "N#CCC[CH]COS(=O)(=O)O + [H]", "bond_dissociation_enthalpy_kcal_per_mol": 99.4}
{"bond": "C-H", "radicals_formed": "N#CCCC[CH]OS(=O)(=O)O + [H]", "bond_dissociation_enthalpy_kcal_per_mol": 99.0}
{"bond": "O-H", "radicals_formed": "N#CCCCCOS([O])(=O)=O + [H]", "bond_dissociation_enthalpy_kcal_per_mol": 112.7}

NC(=O)CCCCBr:

{"bond": "C-N", "radicals_formed": "[NH2] + O=[C]CCCCBr", "bond_dissociation_enthalpy_kcal_per_mol": 99.0}
{"bond": "C-C", "radicals_formed": "N[C]=O + [CH2]CCCBr", "bond_dissociation_enthalpy_kcal_per_mol": 87.8}
{"bond": "C-C", "radicals_formed": "[CH2]C(N)=O + [CH2]CCBr", "bond_dissociation_enthalpy_kcal_per_mol": 87.1}
{"bond": "C-C", "radicals_formed": "[CH2]CC(N)=O + [CH2]CBr", "bond_dissociation_enthalpy_kcal_per_mol": 88.1}
{"bond": "C-C", "radicals_formed": "[CH2]CCC(N)=O + [CH2]Br", "bond_dissociation_enthalpy_kcal_per_mol": 90.6}
{"bond": "C-Br", "radicals_formed": "[CH2]CCCC(N)=O + [Br]", "bond_dissociation_enthalpy_kcal_per_mol": 72.0}
{"bond": "N-H", "radicals_formed": "[NH]C(=O)CCCCBr + [H]", "bond_dissociation_enthalpy_kcal_per_mol": 112.2}
{"bond": "C-H", "radicals_formed": "NC(=O)[CH]CCCBr + [H]", "bond_dissociation_enthalpy_kcal_per_mol": 94.5}
{"bond": "C-H", "radicals_formed": "NC(=O)C[CH]CCBr + [H]", "bond_dissociation_enthalpy_kcal_per_mol": 99.2}
{"bond": "C-H", "radicals_formed": "NC(=O)CC[CH]CBr + [H]", "bond_dissociation_enthalpy_kcal_per_mol": 96.2}
{"bond": "C-H", "radicals_formed": "NC(=O)CCC[CH]Br + [H]", "bond_dissociation_enthalpy_kcal_per_mol": 98.4}